## Computed conformers (gas phase, atoms numbered as in the SMILES, hydrogens last, ±0.1 kcal/mol)

### COc1ccc(C(=O)/C=C\C(O)O)cc1

| conformer | shape | relative energy (kcal/mol) |
| --- | --- | --- |
| 1 | C1-O2-C3-C4 180°; C5-C6-C7-O8 168°; C6-C7-C9-C10 157°; C9-C10-C11-O12 76°; C10-C11-O12-H24 -72°; hydrogen bond O12-H···O8 1.99 Å | 0.00 |
| 2 | C1-O2-C3-C4 180°; C5-C6-C7-O8 -11°; C6-C7-C9-C10 142°; C9-C10-C11-O12 68°; C10-C11-O12-H24 -54°; hydrogen bond O12-H···O8 1.84 Å | 0.37 |
| 3 | C1-O2-C3-C4 180°; C5-C6-C7-O8 9°; C6-C7-C9-C10 -144°; C9-C10-C11-O12 -67°; C10-C11-O12-H24 54°; hydrogen bond O12-H···O8 1.82 Å | 0.38 |
| 4 | C1-O2-C3-C4 -1°; C5-C6-C7-O8 -10°; C6-C7-C9-C10 144°; C9-C10-C11-O12 -58°; C10-C11-O12-H24 173°; hydrogen bond O13-H···O8 1.82 Å | 0.41 |
| 5 | C1-O2-C3-C4 0°; C5-C6-C7-O8 166°; C6-C7-C9-C10 158°; C9-C10-C11-O12 -13°; C10-C11-O12-H24 47°; hydrogen bond O12-H···O8 1.75 Å | 1.51 |

### Nc1cnc(C2CC2)cn1

| conformer | shape | relative energy (kcal/mol) |
| --- | --- | --- |
| 1 | H11-N1-C2-C3 -30°; N4-C5-C6-C7 36° | 0.00 |
| 2 | H11-N1-C2-C3 164°; N4-C5-C6-C7 147° | 1.98 |